**Computed electron affinities of radicals (gas phase, 298.15 K, ±0.5 kcal/mol)**

radical	anion	electron affinity (kcal/mol)
COC(=O)C1=CCC[C]1C(N)=O	COC(=O)C1=CCC[C-]1C(N)=O	32.7
COC(=O)C1=CCCC1C([NH])=O	COC(=O)C1=CCCC1C([NH-])=O	68.8